## Proton affinities (computed, gas phase, 298.15 K, machine-learned potential, ±2 kJ/mol)

### CC(=O)Nc1cc(N)[nH]n1

ion formed,atom,proton affinity (kJ/mol)
CC(=O)Nc1cc(N)[nH][nH+]1,N,966
CC(=[OH+])Nc1cc(N)[nH]n1,O,946
CC(=O)Nc1cc([NH3+])[nH]n1,N,836

### CC(=O)Nc1cc(OC(C)=O)[nH]n1

ion formed,atom,proton affinity (kJ/mol)
CC(=O)Nc1cc(OC(C)=O)[nH][nH+]1,N,951
CC(=O)Oc1cc(NC(C)=[OH+])n[nH]1,O,937
CC(=O)Nc1cc(OC(C)=[OH+])[nH]n1,O,805

### CC(=O)Nc1cc(OC(C)=O)n[nH]1

ion formed,atom,proton affinity (kJ/mol)
CC(=O)Nc1cc(OC(C)=O)[nH+][nH]1,N,950
CC(=O)Nc1cc(OC(C)=[OH+])n[nH]1,O,898
CC(=O)Oc1cc(NC(C)=[OH+])[nH]n1,O,853